Geometry, computed (gas phase, Å, at the energy minimum)

25
C10H9F3N2O
C 0.599 -0.489 2.287
C 1.988 -0.443 -1.250
F -2.211 0.400 -3.603
N -0.083 -0.774 -2.509
H 0.555 -1.174 3.124
C -2.377 -0.068 -2.379
N -0.609 1.167 3.581
C 0.073 1.639 1.304
H -1.270 -1.190 -0.842
H 2.181 0.412 -1.898
C 1.057 -1.404 -1.955
H -0.934 0.413 4.163
C -0.004 0.768 2.392
O 1.245 -2.587 -2.070
H 1.711 -1.840 1.058
C 0.736 1.260 0.144
H -0.383 2.618 1.369
C 1.341 0.010 0.036
H -1.305 1.886 3.480
H 0.778 1.948 -0.690
H 2.920 -0.973 -1.066
C -1.147 -0.752 -1.833
C 1.258 -0.859 1.124
F -2.714 0.953 -1.581
F -3.405 -0.923 -2.388
SMILES: Nc1ccc(CC(=O)/N=C/C(F)(F)F)cc1

32
C13H16N2O
C -1.635 0.733 -1.142
H 0.036 -3.295 0.547
H 1.674 -3.580 1.162
C 0.870 -2.852 1.090
C -1.311 1.603 1.912
H -0.496 -2.555 2.889
C 1.209 -1.450 0.542
H -0.769 -0.765 1.184
H 1.907 1.465 -2.466
C 0.236 -0.852 1.592
H 1.394 -0.047 -4.279
C -1.414 2.468 0.670
H 1.203 -2.090 3.114
N -0.005 1.481 2.405
H 2.239 -1.175 0.775
C -1.138 0.010 -2.218
H -2.630 0.520 -0.773
C -0.874 1.727 -0.527
H 1.654 0.386 2.709
H -0.844 3.383 0.831
O -2.270 1.113 2.463
H -1.745 -0.759 -2.679
H 1.004 -1.229 -0.502
C 0.391 -2.173 2.390
H -0.021 -0.911 -4.357
N 0.672 -0.506 -3.749
C 0.909 1.258 -2.100
H -2.464 2.717 0.536
H 1.016 2.735 -0.557
C 0.405 1.972 -1.020
C 0.654 0.401 2.272
C 0.143 0.266 -2.712
SMILES: Nc1ccc(CC(=O)/N=C\C2CCC2)cc1

26
C10H9F3N2O2
C -2.372 0.812 -1.205
C 1.399 0.195 2.024
N -3.459 0.512 -2.029
H 1.007 1.097 -1.308
O 1.722 -2.894 0.272
H 0.770 2.203 2.199
N 1.905 -0.738 1.081
C -1.075 0.843 -1.722
C 2.741 -2.705 -0.625
H -3.552 1.003 0.580
O 1.308 -0.056 3.200
C 0.009 1.085 -0.889
F 3.883 -2.407 -0.031
C 1.355 -1.866 1.086
H -0.917 0.673 -2.779
F 2.883 -3.849 -1.267
C 1.010 1.511 1.396
C -2.553 1.027 0.162
H -3.318 0.736 -2.999
H 0.528 -2.179 1.715
C -0.167 1.306 0.475
H -4.341 0.863 -1.696
H 1.864 1.889 0.835
F 2.457 -1.760 -1.506
H -1.624 1.433 2.045
C -1.463 1.268 0.987
SMILES: Nc1ccc(CC(=O)/N=C/OC(F)(F)F)cc1

26
C10H9F3N2O2
C 0.759 -0.106 -2.627
H -3.676 -1.303 -0.884
H 1.768 0.775 2.631
H -1.016 -2.697 1.098
C -2.079 0.396 0.225
H 2.756 -0.812 -1.381
C 2.314 0.058 -0.910
C -1.021 -1.619 0.991
O 2.448 2.798 0.422
N 2.751 0.541 0.156
C 0.038 0.522 1.395
H -2.901 0.894 -0.273
H -2.943 -2.699 -0.359
F 0.348 -1.315 -2.254
H 0.884 2.280 2.323
C 1.206 1.338 1.884
H -1.038 2.216 0.635
C 0.023 -0.865 1.509
O 1.240 0.608 -1.578
N -3.164 -1.743 -0.138
F 1.680 -0.276 -3.573
C 2.152 1.680 0.752
F -0.258 0.555 -3.133
C -1.031 1.139 0.745
H 0.843 -1.368 2.008
C -2.085 -0.997 0.337
SMILES: Nc1ccc(CC(=O)/N=C\OC(F)(F)F)cc1